**Conformers (computed, isolated molecules, atoms numbered as in the SMILES, hydrogens last, from a machine-learned potential, ±0.004 eV)**

**COC(=O)/N=C\C=C/NC(C)=O**

conformer: shape, ΔE (eV)
1: C1-O2-C3-O4 -1°; O2-C3-N5-C6 -90°; N5-C6-C7-C8 -47°; C7-C8-N9-C10 -177°; C8-N9-C10-C11 -178°; hydrogen bond N9-H···O4 1.90 Å, 0.000
2: C1-O2-C3-O4 0°; O2-C3-N5-C6 -90°; N5-C6-C7-C8 -47°; C7-C8-N9-C10 -176°; C8-N9-C10-C11 -175°; hydrogen bond N9-H···O4 1.90 Å, 0.008
3: C1-O2-C3-O4 0°; O2-C3-N5-C6 -89°; N5-C6-C7-C8 -45°; C7-C8-N9-C10 -177°; C8-N9-C10-C11 -175°; hydrogen bond N9-H···O4 1.90 Å, 0.008
4: C1-O2-C3-O4 -1°; O2-C3-N5-C6 105°; N5-C6-C7-C8 -177°; C7-C8-N9-C10 -180°; C8-N9-C10-C11 -178°, 0.082

**COC(C)(CSC)OC**

1: C1-O2-C3-C4 -55°; O2-C3-C5-S6 69°; C3-C5-S6-C7 -83°; O2-C3-O8-C9 58°, 0.000
2: C1-O2-C3-C4 55°; O2-C3-C5-S6 169°; C3-C5-S6-C7 173°; O2-C3-O8-C9 -60°, 0.002
3: C1-O2-C3-C4 56°; O2-C3-C5-S6 -174°; C3-C5-S6-C7 -77°; O2-C3-O8-C9 -51°, 0.012
4: C1-O2-C3-C4 -57°; O2-C3-C5-S6 -175°; C3-C5-S6-C7 -100°; O2-C3-O8-C9 62°, 0.036
5: C1-O2-C3-C4 -53°; O2-C3-C5-S6 69°; C3-C5-S6-C7 180°; O2-C3-O8-C9 58°, 0.072

**C/C=C/COC(=O)c1cc(S)on1**

1: C2-C3-C4-O5 -112°; C3-C4-O5-C6 -78°; C4-O5-C6-O7 0°; O5-C6-C8-C9 179°; C9-C10-S11-H22 173°, 0.000
2: C2-C3-C4-O5 123°; C3-C4-O5-C6 179°; C4-O5-C6-O7 1°; O5-C6-C8-C9 -178°; C9-C10-S11-H22 -179°, 0.007
3: C2-C3-C4-O5 0°; C3-C4-O5-C6 -180°; C4-O5-C6-O7 0°; O5-C6-C8-C9 -180°; C9-C10-S11-H22 178°, 0.014
4: C2-C3-C4-O5 113°; C3-C4-O5-C6 -85°; C4-O5-C6-O7 -4°; O5-C6-C8-C9 178°; C9-C10-S11-H22 -2°, 0.025
5: C2-C3-C4-O5 122°; C3-C4-O5-C6 180°; C4-O5-C6-O7 1°; O5-C6-C8-C9 -179°; C9-C10-S11-H22 -2°, 0.032

**O=C(O)[C@H]1C[C@]1(CO)C(=O)NC1CCCCCCC1**

1: O1-C2-O3-H20 0°; O1-C2-C4-C5 -68°; C5-C6-C7-O8 144°; C6-C7-O8-H26 -77°; C5-C6-C9-O10 -12°; hydrogen bond O8-H···O1 2.14 Å; hydrogen bond N11-H···O8 2.06 Å, 0.000
2: O1-C2-O3-H20 0°; O1-C2-C4-C5 -21°; C5-C6-C7-O8 -84°; C6-C7-O8-H26 168°; C5-C6-C9-O10 -45°; hydrogen bond N11-H···O8 1.99 Å, 0.100
3: O1-C2-O3-H20 0°; O1-C2-C4-C5 -36°; C5-C6-C7-O8 7°; C6-C7-O8-H26 68°; C5-C6-C9-O10 -19°; hydrogen bond O8-H···O1 1.85 Å, 0.128
4: O1-C2-O3-H20 0°; O1-C2-C4-C5 -18°; C5-C6-C7-O8 -84°; C6-C7-O8-H26 66°; C5-C6-C9-O10 -46°; hydrogen bond N11-H···O8 2.03 Å, 0.137
5: O1-C2-O3-H20 -3°; O1-C2-C4-C5 -12°; C5-C6-C7-O8 142°; C6-C7-O8-H26 62°; C5-C6-C9-O10 164°; hydrogen bond O8-H···O10 2.06 Å, 0.229

**NNc1ncc([C@H](O)[C@]23NCCCC[C@H]2CCO3)nc1Cl**

1: H22-N1-N2-C3 32°; N1-N2-C3-N4 14°; C5-C6-C7-O8 -106°; C6-C7-O8-H27 -104°; C6-C7-C9-N10 78°; hydrogen bond O8-H···N10 2.03 Å; hydrogen bond N10-H···N19 2.17 Å, 0.000
2: H22-N1-N2-C3 80°; N1-N2-C3-N4 -12°; C5-C6-C7-O8 -103°; C6-C7-O8-H27 -104°; C6-C7-C9-N10 78°; hydrogen bond O8-H···N10 2.02 Å; hydrogen bond N10-H···N19 2.18 Å, 0.004
3: H22-N1-N2-C3 -33°; N1-N2-C3-N4 -14°; C5-C6-C7-O8 58°; C6-C7-O8-H27 -76°; C6-C7-C9-N10 -47°; hydrogen bond O8-H···O18 2.22 Å, 0.038
4: H22-N1-N2-C3 82°; N1-N2-C3-N4 -14°; C5-C6-C7-O8 19°; C6-C7-O8-H27 -161°; C6-C7-C9-N10 177°; hydrogen bond O8-H···N10 2.10 Å, 0.045
5: H22-N1-N2-C3 -32°; N1-N2-C3-N4 -12°; C5-C6-C7-O8 -98°; C6-C7-O8-H27 -100°; C6-C7-C9-N10 78°; hydrogen bond O8-H···N10 2.04 Å; hydrogen bond N10-H···N19 2.20 Å, 0.057

**NNc1ncc([C@H](O)[C@@]23NCCCC[C@H]2CCO3)nc1Cl**

1: H22-N1-N2-C3 83°; N1-N2-C3-N4 -15°; C5-C6-C7-O8 41°; C6-C7-O8-H27 -160°; C6-C7-C9-N10 165°; hydrogen bond O8-H···N10 1.98 Å, 0.000
2: H22-N1-N2-C3 30°; N1-N2-C3-N4 14°; C5-C6-C7-O8 40°; C6-C7-O8-H27 -159°; C6-C7-C9-N10 165°; hydrogen bond O8-H···N10 1.98 Å, 0.007
3: H22-N1-N2-C3 -31°; N1-N2-C3-N4 -14°; C5-C6-C7-O8 -129°; C6-C7-O8-H27 -65°; C6-C7-C9-N10 -177°, 0.054
4: H22-N1-N2-C3 -32°; N1-N2-C3-N4 -13°; C5-C6-C7-O8 -113°; C6-C7-O8-H27 -88°; C6-C7-C9-N10 80°; hydrogen bond O8-H···N10 2.08 Å, 0.060
5: H22-N1-N2-C3 -31°; N1-N2-C3-N4 -14°; C5-C6-C7-O8 45°; C6-C7-O8-H27 55°; C6-C7-C9-N10 170°, 0.089